Computed bond strengths (isolated molecules, 298.15 K, some bonds left out, ±0.5 kcal/mol)

**CC(=O)C1CCCC1C(=O)OO**

bond: radicals formed; bond dissociation enthalpy (kcal/mol)
C-H: CC(=O)C1CC[CH]C1C(=O)OO + [H]; 97.6
C-H: CC(=O)C1C[CH]CC1C(=O)OO + [H]; 97.2
C-H: CC(=O)C1[CH]CCC1C(=O)OO + [H]; 97.2
O-H: CC(=O)C1CCCC1C(=O)O[O] + [H]; 97.1
C-H: [CH2]C(=O)C1CCCC1C(=O)OO + [H]; 96.3
C-H: CC(=O)C1CCC[C]1C(=O)OO + [H]; 90.1
C-H: CC(=O)[C]1CCCC1C(=O)OO + [H]; 88.7
C-C: [CH3] + O=[C]C1CCCC1C(=O)OO; 85.6
C-O: CC(=O)C1CCCC1[C]=O + [O]O; 82.6
C-C: C[C]=O + O=C(OO)C1[CH]CCC1; 80.9
O-O: CC(=O)C1CCCC1C([O])=O + [OH]; 45.8

**CC(=O)C1CCCC1C(C)(C)C**

C-H: [CH2]C(C)(C)C1CCCC1C(C)=O + [H]; 101.5
C-H: CC(=O)C1C[CH]CC1C(C)(C)C + [H]; 97.7
C-H: CC(=O)C1[CH]CCC1C(C)(C)C + [H]; 97.0
C-H: CC(=O)C1CC[CH]C1C(C)(C)C + [H]; 96.6
C-H: [CH2]C(=O)C1CCCC1C(C)(C)C + [H]; 96.4
C-H: CC(=O)C1CCC[C]1C(C)(C)C + [H]; 95.8
C-H: CC(=O)[C]1CCCC1C(C)(C)C + [H]; 89.7
C-C: C[C](C)C1CCCC1C(C)=O + [CH3]; 86.9
C-C: [CH3] + CC(C)(C)C1CCCC1[C]=O; 84.3
C-C: CC(=O)C1[CH]CCC1 + C[C](C)C; 83.1
C-C: C[C]=O + CC(C)(C)C1[CH]CCC1; 80.6

**CC(=O)C1CCCC1C(F)(F)F**

C-F: CC(=O)C1CCCC1[C](F)F + [F]; 128.0
C-C: CC(=O)C1[CH]CCC1 + F[C](F)F; 99.3
C-H: CC(=O)C1CCC[C]1C(F)(F)F + [H]; 98.6
C-H: CC(=O)C1CC[CH]C1C(F)(F)F + [H]; 98.1
C-H: CC(=O)C1C[CH]CC1C(F)(F)F + [H]; 97.9
C-H: CC(=O)C1[CH]CCC1C(F)(F)F + [H]; 97.3
C-H: [CH2]C(=O)C1CCCC1C(F)(F)F + [H]; 96.2
C-H: CC(=O)[C]1CCCC1C(F)(F)F + [H]; 90.7
C-C: [CH3] + O=[C]C1CCCC1C(F)(F)F; 85.3
C-C: C[C]=O + FC(F)(F)C1[CH]CCC1; 81.3